Computed enthalpies of isomers (isolated molecules, 298.15 K, machine-learned potential, ±0.011 eV)

**C13H14O3**

isomer: enthalpy above the lowest of these (eV)
- C=C[C@@H](OC(=O)C[C@@H]1CO1)c1ccccc1: 0.000
- C=C[C@@H](OC(=O)C[C@H]1CO1)c1ccccc1: 0.002

**C17H33NO3S**

- CCO[C@@]12CCC[C@@]1(OCC)[C@](SC)(N(C)C)C[C@H](OC)C2: 0.000
- CCO[C@@]12CCC[C@@]1(OCC)[C@@](SC)(N(C)C)C[C@H](OC)C2: 0.110
- CCO[C@@]12CCC[C@@]1(OCC)[C@@](SC)(N(C)C)C[C@@H](OC)C2: 0.170
- CCO[C@@]12CCC[C@@]1(OCC)[C@](SC)(N(C)C)C[C@@H](OC)C2: 0.240

**C9H7ClF3NO**

- FC(F)(F)O[C@@H]1N[C@H]1c1ccc(Cl)cc1: 0.000
- FC(F)(F)O[C@@H]1N[C@@H]1c1ccc(Cl)cc1: 0.013